**Conformers (computed, isolated molecules, atoms numbered as in the SMILES, hydrogens last, ±0.4 kJ/mol)**

**C1CC[C@H]2CCCOC[C@H]3CCNC[C@@]23CC1**

conformer: shape | ΔE (kJ/mol)
1: C9 on C10 axial; C16 on C15 axial; C4 on C15 equatorial | 0.00
2: C9 on C10 axial; C16 on C15 axial; C4 on C15 equatorial | 2.33
3: C9 on C10 axial; C16 on C15 axial; C4 on C15 equatorial | 12.26
4: C9 on C10 axial; C16 on C15 axial; C4 on C15 equatorial | 24.60

**C1CC[C@H]2CCCOC[C@@H]3CCNC[C@]23CC1**

1: C9 on C10 axial; C16 on C15 axial; C4 on C15 equatorial | 0.00
2: C9 on C10 axial; C16 on C15 axial; C4 on C15 equatorial | 26.46
3: C9 on C10 equatorial; C16 on C15 equatorial; C4 on C15 axial | 26.95
4: differs in other angles | 32.91
5: C9 on C10 axial; C16 on C15 axial; C4 on C15 equatorial | 36.84

**C1CC[C@H]2CCCOC[C@@H]3CCNC[C@@]23CC1**

1: C9 on C10 equatorial; C16 on C15 axial; C4 on C15 equatorial | 0.00
2: C9 on C10 equatorial; C16 on C15 axial; C4 on C15 equatorial | 2.83
3: C9 on C10 equatorial; C16 on C15 axial; C4 on C15 equatorial | 6.60
4: differs in other angles | 14.87
5: C9 on C10 equatorial; C16 on C15 axial; C4 on C15 equatorial | 15.87

**CC(=O)Nc1ccnc(-c2ccc(F)cc2)n1**

1: C1-C2-N4-C5 -179°; C2-N4-C5-C6 0°; N8-C9-C10-C11 180° | 0.00
2: C1-C2-N4-C5 179°; C2-N4-C5-C6 1°; N8-C9-C10-C11 180° | 0.17
3: C1-C2-N4-C5 -1°; C2-N4-C5-C6 -180°; N8-C9-C10-C11 0° | 13.38
4: C1-C2-N4-C5 -1°; C2-N4-C5-C6 0°; N8-C9-C10-C11 1° | 18.37
5: C1-C2-N4-C5 0°; C2-N4-C5-C6 -13°; N8-C9-C10-C11 0° | 18.44

**COB(O)c1nc(N(O)C(C)(C)C)nnc1S**

1: C1-O2-B3-O4 0°; O2-B3-O4-H21 -179°; O2-B3-C5-N6 177°; N6-C7-N8-O9 167°; C7-N8-O9-H22 13°; hydrogen bond O4-H···N6 2.23 Å; hydrogen bond O9-H···N14 1.81 Å | 0.00
2: C1-O2-B3-O4 0°; O2-B3-O4-H21 179°; O2-B3-C5-N6 177°; N6-C7-N8-O9 -177°; C7-N8-O9-H22 -5°; hydrogen bond O4-H···N6 2.13 Å; hydrogen bond O9-H···N14 1.80 Å | 0.86
3: C1-O2-B3-O4 0°; O2-B3-O4-H21 -179°; O2-B3-C5-N6 176°; N6-C7-N8-O9 166°; C7-N8-O9-H22 14°; hydrogen bond O4-H···N6 2.16 Å; hydrogen bond O9-H···N14 1.82 Å | 0.92
4: C1-O2-B3-O4 -178°; O2-B3-O4-H21 178°; O2-B3-C5-N6 50°; N6-C7-N8-O9 -168°; C7-N8-O9-H22 -12°; hydrogen bond O9-H···N14 1.81 Å | 29.60
5: C1-O2-B3-O4 -173°; O2-B3-O4-H21 179°; O2-B3-C5-N6 -120°; N6-C7-N8-O9 17°; C7-N8-O9-H22 -14°; hydrogen bond O9-H···N6 1.85 Å | 33.40

**COCc1ccc(Br)cc1**

1: C1-O2-C3-C4 69°; O2-C3-C4-C5 -134° | 0.00
2: C1-O2-C3-C4 178°; O2-C3-C4-C5 146° | 1.88
3: C1-O2-C3-C4 -180°; O2-C3-C4-C5 90° | 3.08